# Conformers of C=C[C@H](CF)N/C=C/C(C)(C)C, calculated (gas phase, atoms numbered as in the SMILES, hydrogens last, ±0.4 kJ/mol)

{"conformer": "1", "shape": "C1-C2-C3-C4 -113°; C2-C3-C4-F5 -178°; C2-C3-N6-C7 -66°; C3-N6-C7-C8 -141°; C7-C8-C9-C10 -3°", "relative_energy_kj_per_mol": 0.0}
{"conformer": "2", "shape": "C1-C2-C3-C4 -115°; C2-C3-C4-F5 -64°; C2-C3-N6-C7 -66°; C3-N6-C7-C8 -17°; C7-C8-C9-C10 -2°", "relative_energy_kj_per_mol": 1.4}
{"conformer": "3", "shape": "C1-C2-C3-C4 -121°; C2-C3-C4-F5 -63°; C2-C3-N6-C7 -60°; C3-N6-C7-C8 143°; C7-C8-C9-C10 -118°", "relative_energy_kj_per_mol": 3.3}
{"conformer": "4", "shape": "C1-C2-C3-C4 -118°; C2-C3-C4-F5 72°; C2-C3-N6-C7 -153°; C3-N6-C7-C8 -14°; C7-C8-C9-C10 -4°", "relative_energy_kj_per_mol": 4.2}
{"conformer": "5", "shape": "C1-C2-C3-C4 123°; C2-C3-C4-F5 54°; C2-C3-N6-C7 -76°; C3-N6-C7-C8 -9°; C7-C8-C9-C10 -123°", "relative_energy_kj_per_mol": 5.5}